Conformers of C=C[C@H]1CCN(OC(C)=O)C(=O)C1 (computed, gas phase, atoms numbered as in the SMILES, hydrogens last, machine-learned potential, ±0.1 kcal/mol)

conformer	shape	energy above the lowest (kcal/mol)
1	C1-C2-C3-C4 120°; C5-N6-O7-C8 -84°; N6-O7-C8-C9 -170°	0.00
2	C1-C2-C3-C4 -115°; C5-N6-O7-C8 85°; N6-O7-C8-C9 170°	0.15
3	C1-C2-C3-C4 -119°; C5-N6-O7-C8 -127°; N6-O7-C8-C9 -170°	1.15
4	C1-C2-C3-C4 120°; C5-N6-O7-C8 124°; N6-O7-C8-C9 171°	1.44
5	C1-C2-C3-C4 -122°; C5-N6-O7-C8 125°; N6-O7-C8-C9 171°	1.75